Electron affinities of radicals, computed (isolated molecules, 298.15 K, machine-learned potential, ±0.03 eV)

radical: anion; electron affinity (eV)
CCOc1c(CC[O])cc(S(N)(=O)=O)c(Cl)c1C(=O)O: CCOc1c(CC[O-])cc(S(N)(=O)=O)c(Cl)c1C(=O)O; 2.941
CCOc1c(CCO)cc(S([NH])(=O)=O)c(Cl)c1C(=O)O: CCOc1c(CCO)cc(S([NH-])(=O)=O)c(Cl)c1C(=O)O; 3.738
CCOc1c(CCO)cc(S(N)(=O)=O)c(Cl)c1C([O])=O: CCOc1c(CCO)cc(S(N)(=O)=O)c(Cl)c1C(=O)[O-]; 4.300
CCOc1c(CO)ccc(N([O])C(C)=O)c1C(C)C: CCOc1c(CO)ccc(N([O-])C(C)=O)c1C(C)C; 2.033
[CH2]C(=O)N(O)c1ccc(CO)c(OCC)c1C(C)C: [CH2-]C(=O)N(O)c1ccc(CO)c(OCC)c1C(C)C; 2.289
CCOc1c([O])cccc1F: CCOc1c([O-])cccc1F; 2.449
CCOc1c(OC(F)(F)F)ccnc1C[N]C(C)=O: CCOc1c(OC(F)(F)F)ccnc1C[N-]C(C)=O; 2.994
[CH2]C(=O)NCc1nccc(OC(F)(F)F)c1OCC: [CH2-]C(=O)NCc1nccc(OC(F)(F)F)c1OCC; 1.890